# Bond dissociation enthalpies of NCOc1ccnnc1 (computed, isolated molecules, 298.15 K, machine-learned potential, ±0.02 eV)

bond	radicals formed	bond dissociation enthalpy (eV)
C-O	[CH2]N + [O]c1ccnnc1	3.137
C-N	amino radical, [NH2] + [CH2]Oc1ccnnc1	3.928
C-H	N[CH]Oc1ccnnc1 + hydrogen atom, [H]	4.154
C-O	NC[O] + [c]1ccnnc1	4.406
N-H	[NH]COc1ccnnc1 + hydrogen atom, [H]	4.491
C-H	NCOc1[c]nncc1 + hydrogen atom, [H]	4.592
C-H	NCOc1c[c]nnc1 + hydrogen atom, [H]	4.695
C-H	NCOc1[c]cnnc1 + hydrogen atom, [H]	4.786